## Electron affinities of radicals (computed, gas phase, 298.15 K, ±0.02 eV)

radical: anion | electron affinity (eV)
- C1CC(C2CC2)C[N]1: C1CC(C2CC2)C[N-]1 | 0.694
- [C]#CN1CCCC1: [C-]#CN1CCCC1 | 1.859
- [C]#CN1CCC(SC)C1: [C-]#CN1CCC(SC)C1 | 2.069
- [C]#CN1CCC(S)C1: [C-]#CN1CCC(S)C1 | 2.094
- C#CN1CCC([S])C1: C#CN1CCC([S-])C1 | 2.483